Reaction enthalpies from bond strengths (computed, gas phase, 298.15 K, bond dissociation enthalpies in kJ/mol, ±2 kJ/mol)

NCNC(=O)NCBr + N (ammonia) → NBr + CNC(=O)NCN; broken Br-C in NCNC(=O)NCBr 277, N-H in N (ammonia) 449; formed Br-N in NBr 218, C-H in CNC(=O)NCN 393; ΔH 726 - 611 = 115 kJ/mol